Calculated bond dissociation enthalpies (gas phase, 298.15 K, ±2 kJ/mol):

CS(=O)(=O)c1cccc(C(=O)OCN)c1:

bond  radicals formed                          bond dissociation enthalpy (kJ/mol)
C-S   [CH3] + NCOC(=O)c1cccc([S](=O)=O)c1      301
C-S   C[S](=O)=O + NCOC(=O)c1c[c]ccc1          340
C-O   CS(=O)(=O)c1cccc(C([O])=O)c1 + [CH2]N    372
C-N   [CH2]OC(=O)c1cccc(S(C)(=O)=O)c1 + [NH2]  380
C-H   CS(=O)(=O)c1cccc(C(=O)O[CH]N)c1 + [H]    406
C-O   CS(=O)(=O)c1cccc([C]=O)c1 + NC[O]        422
N-H   CS(=O)(=O)c1cccc(C(=O)OC[NH])c1 + [H]    436
C-H   [CH2]S(=O)(=O)c1cccc(C(=O)OCN)c1 + [H]   437
C-C   CS(=O)(=O)c1c[c]ccc1 + NCO[C]=O          445
C-H   CS(=O)(=O)c1c[c]cc(C(=O)OCN)c1 + [H]     475
C-H   CS(=O)(=O)c1cc[c]c(C(=O)OCN)c1 + [H]     479
C-H   CS(=O)(=O)c1[c]ccc(C(=O)OCN)c1 + [H]     479
C-H   CS(=O)(=O)c1[c]c(C(=O)OCN)ccc1 + [H]     482

C=Cc1ccc(C(=O)O)s1:

bond  radicals formed              bond dissociation enthalpy (kJ/mol)
C-H   C=[C]c1ccc(C(=O)O)s1 + [H]   420
C-O   C=Cc1ccc([C]=O)s1 + [OH]     452
O-H   C=Cc1ccc(C([O])=O)s1 + [H]   461
C-C   C=Cc1cc[c]s1 + O=[C]O        466
C-H   [CH]=Cc1ccc(C(=O)O)s1 + [H]  468
C-H   C=Cc1[c]cc(C(=O)O)s1 + [H]   485
C-H   C=Cc1c[c]c(C(=O)O)s1 + [H]   489
C-C   [CH]=C + O=C(O)c1cc[c]s1     509

COc1c(Cc2nc(Cl)co2)nnnc1C(F)(F)F:

bond  radicals formed                             bond dissociation enthalpy (kJ/mol)
C-O   [CH3] + [O]c1c(Cc2nc(Cl)co2)nnnc1C(F)(F)F   296
C-C   COc1[c]nnnc1C(F)(F)F + [CH2]c1nc(Cl)co1     348
C-H   COc1c([CH]c2nc(Cl)co2)nnnc1C(F)(F)F + [H]   363
C-C   COc1[c]nnnc1Cc1nc(Cl)co1 + F[C](F)F         399
C-H   [CH2]Oc1c(Cc2nc(Cl)co2)nnnc1C(F)(F)F + [H]  416
C-O   C[O] + FC(F)(F)c1[c]c(Cc2nc(Cl)co2)nnn1     418
C-Cl  COc1c(Cc2n[c]co2)nnnc1C(F)(F)F + [Cl]       421
C-C   [CH2]c1nnnc(C(F)(F)F)c1OC + Clc1co[c]n1     430
C-F   COc1c(Cc2nc(Cl)co2)nnnc1[C](F)F + [F]       491
C-H   COc1c(Cc2nc(Cl)[c]o2)nnnc1C(F)(F)F + [H]    516

Oc1cc(Cl)ccc1C(F)(F)F:

bond  radicals formed                bond dissociation enthalpy (kJ/mol)
O-H   [O]c1cc(Cl)ccc1C(F)(F)F + [H]  378
C-Cl  Oc1c[c]ccc1C(F)(F)F + [Cl]     404
C-C   Oc1[c]ccc(Cl)c1 + F[C](F)F     460
C-O   [OH] + FC(F)(F)c1[c]cc(Cl)cc1  468
C-H   Oc1cc(Cl)c[c]c1C(F)(F)F + [H]  477
C-H   Oc1[c]c(Cl)ccc1C(F)(F)F + [H]  486
C-H   Oc1cc(Cl)[c]cc1C(F)(F)F + [H]  486
C-F   Oc1cc(Cl)ccc1[C](F)F + [F]     497

CC(C)(C)c1cccc(-c2ccc(Cl)cc2)c1:

bond  radicals formed                            bond dissociation enthalpy (kJ/mol)
C-C   [CH3] + C[C](C)c1cccc(-c2ccc(Cl)cc2)c1     318
C-Cl  CC(C)(C)c1cccc(-c2cc[c]cc2)c1 + [Cl]       407
C-C   C[C](C)C + Clc1ccc(-c2c[c]ccc2)cc1         412
C-H   [CH2]C(C)(C)c1cccc(-c2ccc(Cl)cc2)c1 + [H]  427
C-H   CC(C)(C)c1[c]c(-c2ccc(Cl)cc2)ccc1 + [H]    465
C-H   CC(C)(C)c1[c]ccc(-c2ccc(Cl)cc2)c1 + [H]    467
C-H   CC(C)(C)c1c[c]cc(-c2ccc(Cl)cc2)c1 + [H]    470
C-H   CC(C)(C)c1cccc(-c2[c]cc(Cl)cc2)c1 + [H]    471
C-H   CC(C)(C)c1cc[c]c(-c2ccc(Cl)cc2)c1 + [H]    472
C-H   CC(C)(C)c1cccc(-c2c[c]c(Cl)cc2)c1 + [H]    478
C-C   CC(C)(C)c1c[c]ccc1 + Clc1cc[c]cc1          496

CSc1cccc(B(O)O)c1N:

bond  radicals formed               bond dissociation enthalpy (kJ/mol)
C-S   [CH3] + Nc1c([S])cccc1B(O)O   260
N-H   CSc1cccc(B(O)O)c1[NH] + [H]   366
C-S   C[S] + Nc1[c]cccc1B(O)O       371
C-H   [CH2]Sc1cccc(B(O)O)c1N + [H]  397
C-N   CSc1[c]c(B(O)O)ccc1 + [NH2]   449
C-H   CSc1cc[c]c(B(O)O)c1N + [H]    458
C-H   CSc1[c]ccc(B(O)O)c1N + [H]    471
C-H   CSc1c[c]cc(B(O)O)c1N + [H]    475
O-H   CSc1cccc(B([O])O)c1N + [H]    483
C-B   CSc1ccc[c]c1N + O[B]O         500
B-O   CSc1cccc([B]O)c1N + [OH]      619

N#CC1=CC1c1ccccc1:

bond  radicals formed            bond dissociation enthalpy (kJ/mol)
C-H   N#CC1=C[C]1c1ccccc1 + [H]  372
C-C   N#CC1=C[CH]1 + [c]1ccccc1  419
C-H   N#CC1=[C]C1c1ccccc1 + [H]  448
C-H   N#CC1=CC1c1c[c]ccc1 + [H]  472
C-H   N#CC1=CC1c1[c]cccc1 + [H]  473
C-H   N#CC1=CC1c1cc[c]cc1 + [H]  473
C-C   [C]#N + [C]1=CC1c1ccccc1   527

CC(C)CC=NCS(C)(=O)=O:

bond  radicals formed                 bond dissociation enthalpy (kJ/mol)
C-S   [CH2]N=CCC(C)C + C[S](=O)=O     259
C-S   CC(C)CC=NC[S](=O)=O + [CH3]     306
C-C   C[CH]C + [CH2]C=NCS(C)(=O)=O    327
C-N   CC(C)CC=[N] + [CH2]S(C)(=O)=O   329
C-C   [CH3] + C[CH]CC=NCS(C)(=O)=O    371
C-H   CC(C)[CH]C=NCS(C)(=O)=O + [H]   378
C-H   CC(C)CC=N[CH]S(C)(=O)=O + [H]   393
C-C   [CH2]C(C)C + [CH]=NCS(C)(=O)=O  396
C-H   C[C](C)CC=NCS(C)(=O)=O + [H]    405
C-H   CC(C)C[C]=NCS(C)(=O)=O + [H]    413
C-H   [CH2]C(C)CC=NCS(C)(=O)=O + [H]  427
C-H   [CH2]S(=O)(=O)CN=CCC(C)C + [H]  438